## Computed tautomers (isolated molecules, 298.15 K, ±0.016 eV)

tautomer A	tautomer B	ΔH (A to B) (eV)	ΔG (A to B) (eV)
NNc1nc[nH]c1O	NNc1[nH]cnc1O	-0.019	-0.049